**Acidities of CP(C)C1CCC2(S(C)(=O)=O)CCCCCC2C1, computed (isolated molecules, 298.15 K, machine-learned potential, ±0.7 kcal/mol)**

| ion formed | atom | deprotonation enthalpy (kcal/mol) |
| --- | --- | --- |
| [CH2-]S(=O)(=O)C12CCCCCC1CC(P(C)C)CC2 | C | 362.5 |